# Conformers (calculated, isolated molecules, atoms numbered as in the SMILES, hydrogens last, machine-learned potential, ±0.1 kcal/mol)

## Cc1ccc([C@H]2CC[C@@H]2c2ccccc2)cc1

conformer,shape,relative energy (kcal/mol)
1,C4-C5-C6-C7 133°; C8-C9-C10-C11 -164°,0.00
2,C4-C5-C6-C7 -153°; C8-C9-C10-C11 -55°,0.11
3,C4-C5-C6-C7 -168°; C8-C9-C10-C11 138°,0.13
4,C4-C5-C6-C7 143°; C8-C9-C10-C11 -9°,0.20
5,C4-C5-C6-C7 -125°; C8-C9-C10-C11 -126°,0.46

## C[C@H]1C[C@](O)([Si](C)(C)C[C@H](O)c2ccon2)S1

conformer,shape,relative energy (kcal/mol)
1,C3-C4-O5-H24 56°; C3-C4-Si6-C7 74°; C4-Si6-C9-C10 -67°; Si6-C9-C10-O11 64°; C9-C10-O11-H34 -52°; hydrogen bond O11-H···O5 1.87 Å,0.00
2,C3-C4-O5-H24 56°; C3-C4-Si6-C7 -40°; C4-Si6-C9-C10 -45°; Si6-C9-C10-O11 -55°; C9-C10-O11-H34 -137°; hydrogen bond O11-H···N16 2.07 Å,0.94
3,C3-C4-O5-H24 53°; C3-C4-Si6-C7 70°; C4-Si6-C9-C10 62°; Si6-C9-C10-O11 -173°; C9-C10-O11-H34 -65°,2.63
4,C3-C4-O5-H24 -72°; C3-C4-Si6-C7 -31°; C4-Si6-C9-C10 -53°; Si6-C9-C10-O11 61°; C9-C10-O11-H34 -139°; hydrogen bond O5-H···O11 1.98 Å; hydrogen bond O11-H···N16 2.10 Å,3.33

## C[C@H]1C[C@@](O)([Si](C)(C)C[C@H](O)c2ccon2)S1

conformer,shape,relative energy (kcal/mol)
1,C3-C4-O5-H24 -174°; C3-C4-Si6-C7 33°; C4-Si6-C9-C10 75°; Si6-C9-C10-O11 -54°; C9-C10-O11-H34 -113°; hydrogen bond O5-H···O11 1.87 Å; hydrogen bond O11-H···N16 2.04 Å,0.00
2,C3-C4-O5-H24 -164°; C3-C4-Si6-C7 -47°; C4-Si6-C9-C10 -54°; Si6-C9-C10-O11 61°; C9-C10-O11-H34 -126°; hydrogen bond O5-H···O11 1.93 Å; hydrogen bond O11-H···N16 2.07 Å,0.44
3,C3-C4-O5-H24 -157°; C3-C4-Si6-C7 173°; C4-Si6-C9-C10 -57°; Si6-C9-C10-O11 67°; C9-C10-O11-H34 -61°; hydrogen bond O11-H···O5 1.84 Å,0.72
4,C3-C4-O5-H24 -65°; C3-C4-Si6-C7 50°; C4-Si6-C9-C10 -36°; Si6-C9-C10-O11 -55°; C9-C10-O11-H34 81°; hydrogen bond O11-H···O5 1.93 Å,1.11
5,C3-C4-O5-H24 -162°; C3-C4-Si6-C7 38°; C4-Si6-C9-C10 53°; Si6-C9-C10-O11 43°; C9-C10-O11-H34 -162°; hydrogen bond O5-H···N16 2.04 Å,1.43

## C[C@H]1C[C@@](O)([Si](C)(C)C[C@@H](O)c2ccon2)S1

conformer,shape,relative energy (kcal/mol)
1,C3-C4-O5-H24 -169°; C3-C4-Si6-C7 31°; C4-Si6-C9-C10 63°; Si6-C9-C10-O11 -51°; C9-C10-O11-H34 -57°; hydrogen bond O5-H···O11 1.92 Å,0.00
2,C3-C4-O5-H24 -60°; C3-C4-Si6-C7 -75°; C4-Si6-C9-C10 69°; Si6-C9-C10-O11 -64°; C9-C10-O11-H34 50°; hydrogen bond O11-H···O5 1.87 Å,0.68
3,C3-C4-O5-H24 -65°; C3-C4-Si6-C7 170°; C4-Si6-C9-C10 -59°; Si6-C9-C10-O11 74°; C9-C10-O11-H34 -68°; hydrogen bond O11-H···O5 1.85 Å,0.95
4,C3-C4-O5-H24 -64°; C3-C4-Si6-C7 172°; C4-Si6-C9-C10 -58°; Si6-C9-C10-O11 72°; C9-C10-O11-H34 -69°; hydrogen bond O11-H···O5 1.85 Å,1.08
5,C3-C4-O5-H24 -164°; C3-C4-Si6-C7 -77°; C4-Si6-C9-C10 64°; Si6-C9-C10-O11 -69°; C9-C10-O11-H34 63°,2.15